Calculated bond strengths (isolated molecules, 298.15 K, ±0.6 kcal/mol):

O=C(C=CC[N+](=O)[O-])CCc1ccccc1

bond,radicals formed,bond dissociation enthalpy (kcal/mol)
C-C,O=[C]CCc1ccccc1 + [CH]=CC[N+](=O)[O-],97.2
C-C,[CH]=CC(=O)CCc1ccccc1 + [CH2][N+](=O)[O-],101.1
C-C,O=[C]C=CC[N+](=O)[O-] + [CH2]Cc1ccccc1,86.9
C-C,[CH2]C(=O)C=CC[N+](=O)[O-] + benzyl radical ([CH2]c1ccccc1),73.0
C-C,[CH2]CC(=O)C=CC[N+](=O)[O-] + phenyl radical ([c]1ccccc1),103.9
C-H,O=C([C]=CC[N+](=O)[O-])CCc1ccccc1 + hydrogen atom ([H]),107.0
C-H,O=C(C=[C]C[N+](=O)[O-])CCc1ccccc1 + hydrogen atom ([H]),110.2
C-H,O=C(C=C[CH][N+](=O)[O-])CCc1ccccc1 + hydrogen atom ([H]),82.4
C-H,O=C([CH]Cc1ccccc1)C=CC[N+](=O)[O-] + hydrogen atom ([H]),93.3
C-H,O=C(C=CC[N+](=O)[O-])C[CH]c1ccccc1 + hydrogen atom ([H]),90.0
C-H,O=C(C=CC[N+](=O)[O-])CCc1[c]cccc1 + hydrogen atom ([H]),112.4
C-H,O=C(C=CC[N+](=O)[O-])CCc1c[c]ccc1 + hydrogen atom ([H]),113.1
C-H,O=C(C=CC[N+](=O)[O-])CCc1cc[c]cc1 + hydrogen atom ([H]),113.4
C-N,[CH2]C=CC(=O)CCc1ccccc1 + O=[N+][O-],43.3

O=C(C=CC[N+](=O)[O-])CF

bond,radicals formed,bond dissociation enthalpy (kcal/mol)
C-C,O=[C]CF + [CH]=CC[N+](=O)[O-],96.8
C-C,[CH]=CC(=O)CF + [CH2][N+](=O)[O-],100.8
C-C,O=[C]C=CC[N+](=O)[O-] + [CH2]F,83.5
C-F,[CH2]C(=O)C=CC[N+](=O)[O-] + fluorine atom ([F]),103.2
C-H,O=C([C]=CC[N+](=O)[O-])CF + hydrogen atom ([H]),110.0
C-H,O=C(C=[C]C[N+](=O)[O-])CF + hydrogen atom ([H]),110.2
C-H,O=C(C=C[CH][N+](=O)[O-])CF + hydrogen atom ([H]),81.9
C-H,O=C([CH]F)C=CC[N+](=O)[O-] + hydrogen atom ([H]),90.7
C-N,[CH2]C=CC(=O)CF + O=[N+][O-],40.6

O=C(C=CC[N+](=O)[O-])CS

bond,radicals formed,bond dissociation enthalpy (kcal/mol)
C-C,O=[C]CS + [CH]=CC[N+](=O)[O-],96.2
C-C,[CH]=CC(=O)CS + [CH2][N+](=O)[O-],99.9
C-C,O=[C]C=CC[N+](=O)[O-] + [CH2]S,77.9
C-S,[CH2]C(=O)C=CC[N+](=O)[O-] + sulfanyl radical ([SH]),67.7
C-H,O=C([C]=CC[N+](=O)[O-])CS + hydrogen atom ([H]),109.7
C-H,O=C(C=[C]C[N+](=O)[O-])CS + hydrogen atom ([H]),110.0
C-H,O=C(C=C[CH][N+](=O)[O-])CS + hydrogen atom ([H]),82.8
C-H,O=C([CH]S)C=CC[N+](=O)[O-] + hydrogen atom ([H]),80.6
S-H,O=C(C=CC[N+](=O)[O-])C[S] + hydrogen atom ([H]),87.8
C-N,[CH2]C=CC(=O)CS + O=[N+][O-],41.8

O=C(C=CC[N+](=O)[O-])Cc1ccccc1

bond,radicals formed,bond dissociation enthalpy (kcal/mol)
C-C,O=[C]Cc1ccccc1 + [CH]=CC[N+](=O)[O-],96.7
C-C,[CH]=CC(=O)Cc1ccccc1 + [CH2][N+](=O)[O-],100.3
C-C,O=[C]C=CC[N+](=O)[O-] + benzyl radical ([CH2]c1ccccc1),72.8
C-C,[CH2]C(=O)C=CC[N+](=O)[O-] + phenyl radical ([c]1ccccc1),96.6
C-H,O=C([C]=CC[N+](=O)[O-])Cc1ccccc1 + hydrogen atom ([H]),106.8
C-H,O=C(C=[C]C[N+](=O)[O-])Cc1ccccc1 + hydrogen atom ([H]),109.8
C-H,O=C(C=C[CH][N+](=O)[O-])Cc1ccccc1 + hydrogen atom ([H]),82.8
C-H,O=C([CH]c1ccccc1)C=CC[N+](=O)[O-] + hydrogen atom ([H]),82.9
C-H,O=C(C=CC[N+](=O)[O-])Cc1[c]cccc1 + hydrogen atom ([H]),112.8
C-H,O=C(C=CC[N+](=O)[O-])Cc1c[c]ccc1 + hydrogen atom ([H]),113.0
C-H,O=C(C=CC[N+](=O)[O-])Cc1cc[c]cc1 + hydrogen atom ([H]),113.3
C-N,[CH2]C=CC(=O)Cc1ccccc1 + O=[N+][O-],41.9

O=C(C=CCc1ccccc1)Cc1ccccc1

bond,radicals formed,bond dissociation enthalpy (kcal/mol)
C-C,O=[C]Cc1ccccc1 + [CH]=CCc1ccccc1,98.8
C-C,[CH]=CC(=O)Cc1ccccc1 + benzyl radical ([CH2]c1ccccc1),90.9
C-C,[CH2]C=CC(=O)Cc1ccccc1 + phenyl radical ([c]1ccccc1),86.5
C-C,O=[C]C=CCc1ccccc1 + benzyl radical ([CH2]c1ccccc1),72.0
C-C,[CH2]C(=O)C=CCc1ccccc1 + phenyl radical ([c]1ccccc1),97.4
C-H,O=C([C]=CCc1ccccc1)Cc1ccccc1 + hydrogen atom ([H]),107.9
C-H,O=C(C=[C]Cc1ccccc1)Cc1ccccc1 + hydrogen atom ([H]),107.4
C-H,O=C(C=C[CH]c1ccccc1)Cc1ccccc1 + hydrogen atom ([H]),79.3
C-H,O=C(C=CCc1[c]cccc1)Cc1ccccc1 + hydrogen atom ([H]),112.5
C-H,O=C(C=CCc1c[c]ccc1)Cc1ccccc1 + hydrogen atom ([H]),112.5
C-H,O=C(C=CCc1cc[c]cc1)Cc1ccccc1 + hydrogen atom ([H]),112.9
C-H,O=C([CH]c1ccccc1)C=CCc1ccccc1 + hydrogen atom ([H]),85.7
C-H,O=C(C=CCc1ccccc1)Cc1[c]cccc1 + hydrogen atom ([H]),113.1
C-H,O=C(C=CCc1ccccc1)Cc1c[c]ccc1 + hydrogen atom ([H]),112.7
C-H,O=C(C=CCc1ccccc1)Cc1cc[c]cc1 + hydrogen atom ([H]),113.0

O=C(O)CC(=O)C=CCBr

bond,radicals formed,bond dissociation enthalpy (kcal/mol)
C-O,O=[C]CC(=O)C=CCBr + hydroxyl radical ([OH]),109.0
C-C,O=[C]O + [CH2]C(=O)C=CCBr,84.6
C-C,[CH2]C(=O)O + O=[C]C=CCBr,78.0
C-C,O=[C]CC(=O)O + [CH]=CCBr,97.4
C-C,[CH]=CC(=O)CC(=O)O + [CH2]Br,100.7
C-Br,[CH2]C=CC(=O)CC(=O)O + bromine atom ([Br]),52.3
O-H,[O]C(=O)CC(=O)C=CCBr + hydrogen atom ([H]),110.4
C-H,O=C(O)[CH]C(=O)C=CCBr + hydrogen atom ([H]),90.8
C-H,O=C(O)CC(=O)[C]=CCBr + hydrogen atom ([H]),110.3
C-H,O=C(O)CC(=O)C=[C]CBr + hydrogen atom ([H]),108.6
C-H,O=C(O)CC(=O)C=C[CH]Br + hydrogen atom ([H]),82.4

O=C(O)CC(=O)C=CCC(F)(F)F

bond,radicals formed,bond dissociation enthalpy (kcal/mol)
C-O,O=[C]CC(=O)C=CCC(F)(F)F + hydroxyl radical ([OH]),108.9
C-C,O=[C]O + [CH2]C(=O)C=CCC(F)(F)F,84.4
C-C,[CH2]C(=O)O + O=[C]C=CCC(F)(F)F,77.9
C-C,O=[C]CC(=O)O + [CH]=CCC(F)(F)F,97.0
C-C,[CH]=CC(=O)CC(=O)O + [CH2]C(F)(F)F,103.3
C-C,[CH2]C=CC(=O)CC(=O)O + F[C](F)F,82.1
C-F,O=C(O)CC(=O)C=CC[C](F)F + fluorine atom ([F]),127.6
O-H,[O]C(=O)CC(=O)C=CCC(F)(F)F + hydrogen atom ([H]),110.4
C-H,O=C(O)[CH]C(=O)C=CCC(F)(F)F + hydrogen atom ([H]),90.9
C-H,O=C(O)CC(=O)[C]=CCC(F)(F)F + hydrogen atom ([H]),107.9
C-H,O=C(O)CC(=O)C=[C]CC(F)(F)F + hydrogen atom ([H]),109.6
C-H,O=C(O)CC(=O)C=C[CH]C(F)(F)F + hydrogen atom ([H]),86.6

O=C(O)CC(=O)C=CCC1CC1

bond,radicals formed,bond dissociation enthalpy (kcal/mol)
C-O,O=[C]CC(=O)C=CCC1CC1 + hydroxyl radical ([OH]),109.9
C-C,O=[C]O + [CH2]C(=O)C=CCC1CC1,85.8
C-C,[CH2]C(=O)O + O=[C]C=CCC1CC1,78.3
C-C,O=[C]CC(=O)O + [CH]=CCC1CC1,99.2
C-C,[CH]=CC(=O)CC(=O)O + [CH2]C1CC1,100.3
C-C,[CH2]C=CC(=O)CC(=O)O + [CH]1CC1,82.4
O-H,[O]C(=O)CC(=O)C=CCC1CC1 + hydrogen atom ([H]),110.8
C-H,O=C(O)[CH]C(=O)C=CCC1CC1 + hydrogen atom ([H]),90.8
C-H,O=C(O)CC(=O)[C]=CCC1CC1 + hydrogen atom ([H]),109.8
C-H,O=C(O)CC(=O)C=[C]CC1CC1 + hydrogen atom ([H]),107.4
C-H,O=C(O)CC(=O)C=C[CH]C1CC1 + hydrogen atom ([H]),79.6
C-H,O=C(O)CC(=O)C=CC[C]1CC1 + hydrogen atom ([H]),106.6
C-H,O=C(O)CC(=O)C=CCC1[CH]C1 + hydrogen atom ([H]),109.0